Calculated positions (Å), relaxed positions (Å), forces (eV/Å, ±0.009) and work on the way back, half of force times distance (eV), a distorted molecule. Atoms in the order of the SMILES, hydrogens last

**C/N=C(\C[C@@H]1CO1)[C@H]1CO1**

atom  x (Å)  y (Å)  z (Å)  x0 (Å)  y0 (Å)  z0 (Å)  Fx (eV/Å)  Fy (eV/Å)  Fz (eV/Å)  work (eV)
C1    -0.12  -0.07  -2.48  -0.11   -0.03   -2.45   0.05       2.11       0.48       0.05
N2    0.60   -0.79  -1.50  0.60    -0.82   -1.47   0.46       -0.85      0.84       0.03
C3    0.66   -0.44  -0.27  0.68    -0.44   -0.26   0.83       -0.67      -0.07      0.01
C4    0.07   0.75   0.39   0.06    0.79    0.37    -1.05      1.88       -1.06      0.05
C5    -1.35  0.50   0.84   -1.35   0.50    0.82    -0.35      0.73       -1.10      0.01
C6    -2.52  0.90   0.04   -2.51   0.89    0.02    0.59       0.29       -0.59      0.01
O7    -2.13  1.65   1.19   -2.13   1.64    1.18    0.07       -0.16      0.35       0.00
C8    1.44   -1.34  0.64   1.44    -1.35   0.65    -0.12      -0.30      -0.69      0.00
C9    2.36   -0.84  1.64   2.36    -0.84   1.67    0.69       -0.96      0.92       0.01
O10   1.07   -1.29  2.01   1.07    -1.32   2.03    -0.37      -0.42      0.09       0.01
H11   0.40   -0.11  -3.43  0.42    -0.10   -3.40   0.09       -0.13      -0.22      0.00
H12   -0.26  1.01   -2.20  -0.24   1.02    -2.19   -0.01      -0.78      -0.43      -0.01
H13   -1.10  -0.49  -2.60  -1.10   -0.47   -2.60   -0.60      -0.36      -0.17      0.00
H14   0.60   1.09   1.26   0.64    1.09    1.25    0.49       -0.14      0.27       0.01
H15   0.05   1.62   -0.32  0.05    1.63    -0.32   -0.01      -0.77      0.64       0.00
H16   -1.45  -0.33  1.49   -1.45   -0.33   1.51    -0.22      -0.77      0.82       0.01
H17   -3.45  0.34   0.12   -3.43   0.34    0.12    0.18       0.22       -0.01      0.00
H18   -2.33  1.46   -0.90  -2.35   1.39    -0.92   -0.30      -0.57      0.52       0.02
H19   1.63   -2.34  0.23   1.62    -2.33   0.23    -0.15      0.23       0.11       0.00
H20   3.18   -1.50  2.02   3.19    -1.47   1.97    -0.67      0.73       -0.58      0.02
H21   2.47   0.21   1.80   2.51    0.22    1.78    0.41       0.70       -0.12      0.01

Sum of the work: 0.23 eV. Energy above the relaxed shape: 0.23 eV